# Bonds broken and formed, computed (gas phase, 298.15 K, bond dissociation enthalpies in kJ/mol, from a machine-learned potential, ±2 kJ/mol)

CC(C)CN(C)C(=O)CCN + C → CCCN + CC(C)CN(C)C=O: ΔH 35.3 kJ/mol
  broken: C-C in CC(C)CN(C)C(=O)CCN 366.4, C-H in C 438.0
  formed: C-C in CCCN 375.2, C-H in CC(C)CN(C)C=O 393.9